Computed vibrations (gas phase, harmonic)

**CS(=O)(=O)c1ncc2c(n1)[C@H](S[C@@H]1CCC[C@H]1CN)[C@@H](O)CC2, C15H23N3O3S2**

Vibrational wavenumbers, cm⁻¹: 10, 32, 34, 53, 62, 78, 94, 101, 121, 153, 165, 178, 199, 208, 211, 233, 254, 275, 281, 296, 316, 327, 338, 360, 376, 381, 399, 414, 431, 439, 459, 502, 523, 533, 556, 582, 641, 650, 654, 723, 726, 762, 784, 807, 835, 843, 876, 882, 884, 905, 920, 932, 942, 955, 964, 977, 980, 984, 994, 1017, 1029, 1056, 1078, 1099, 1104, 1116, 1127, 1162, 1173, 1189, 1196, 1197, 1202, 1210, 1223, 1245, 1258, 1260, 1265, 1283, 1293, 1297, 1301, 1317, 1324, 1347, 1354, 1355, 1359, 1372, 1373, 1378, 1378, 1390, 1414, 1428, 1441, 1452, 1458, 1463, 1480, 1491, 1493, 1495, 1507, 1513, 1595, 1619, 1679, 2971, 3025, 3041, 3043, 3046, 3048, 3049, 3050, 3057, 3062, 3069, 3087, 3091, 3099, 3099, 3110, 3110, 3168, 3173, 3195, 3472, 3567, 3829
Zero-point energy: 1004.3 kJ/mol
Entropy at 298.15 K (vibrations below 60 cm^-1 counted as 60): 655.4 J/(mol K)
Rotational constants (GHz): 0.264, 0.203, 0.140

**CS(=O)(=O)c1ncc2ccccc2n1, C9H8N2O2S**

Vibrational wavenumbers, cm⁻¹: 33, 68, 133, 169, 189, 217, 261, 278, 312, 362, 407, 410, 473, 513, 520, 532, 545, 607, 663, 715, 773, 780, 801, 812, 873, 886, 956, 969, 977, 983, 992, 1011, 1033, 1131, 1158, 1175, 1213, 1250, 1287, 1317, 1354, 1369, 1384, 1411, 1424, 1453, 1458, 1488, 1532, 1606, 1622, 1666, 3070, 3159, 3174, 3184, 3194, 3196, 3208, 3216
Zero-point energy: 424.4 kJ/mol
Entropy at 298.15 K (vibrations below 60 cm^-1 counted as 60): 443.0 J/(mol K)
Rotational constants (GHz): 1.724, 0.373, 0.327

**CS(=O)(=O)c1ncccc1[C@H](CO)C(=O)[C@H]1CCC[C@H]2C[C@H]21, C16H21NO4S**

Vibrational wavenumbers, cm⁻¹: 17, 30, 42, 57, 73, 93, 112, 117, 127, 137, 182, 198, 220, 234, 237, 270, 278, 308, 312, 324, 360, 364, 373, 415, 433, 452, 499, 516, 526, 545, 559, 588, 613, 637, 660, 699, 756, 771, 779, 798, 809, 826, 833, 848, 861, 883, 915, 933, 937, 967, 974, 976, 978, 989, 1006, 1032, 1053, 1064, 1074, 1083, 1096, 1099, 1108, 1126, 1138, 1148, 1154, 1161, 1184, 1202, 1214, 1226, 1233, 1248, 1274, 1287, 1305, 1310, 1324, 1335, 1352, 1355, 1361, 1374, 1389, 1393, 1399, 1406, 1426, 1445, 1449, 1456, 1459, 1481, 1485, 1498, 1500, 1513, 1516, 1611, 1626, 1742, 3019, 3022, 3026, 3038, 3050, 3067, 3071, 3091, 3097, 3111, 3116, 3132, 3159, 3176, 3186, 3187, 3201, 3207, 3220, 3224, 3770
Zero-point energy: 935.0 kJ/mol
Entropy at 298.15 K (vibrations below 60 cm^-1 counted as 60): 618.5 J/(mol K)
Rotational constants (GHz): 0.406, 0.201, 0.172

**CS(=O)(=O)c1ncccc1[C@H](CO)C(=O)[C@@H]1CCC[C@H]2C[C@H]21, C16H21NO4S**

Vibrational wavenumbers, cm⁻¹: 19, 26, 36, 53, 64, 78, 108, 117, 136, 156, 179, 205, 218, 231, 238, 243, 275, 294, 308, 323, 348, 360, 380, 395, 436, 439, 491, 507, 517, 541, 555, 583, 615, 625, 672, 710, 760, 774, 779, 800, 811, 822, 841, 846, 861, 887, 918, 932, 956, 965, 975, 976, 978, 1001, 1005, 1026, 1045, 1058, 1076, 1082, 1094, 1100, 1106, 1119, 1138, 1144, 1151, 1182, 1186, 1194, 1213, 1230, 1237, 1243, 1278, 1289, 1306, 1308, 1322, 1333, 1349, 1355, 1360, 1368, 1378, 1391, 1403, 1413, 1436, 1441, 1449, 1456, 1458, 1485, 1487, 1496, 1501, 1510, 1511, 1610, 1627, 1748, 3020, 3025, 3029, 3032, 3037, 3068, 3070, 3088, 3090, 3098, 3116, 3131, 3159, 3176, 3180, 3188, 3201, 3208, 3220, 3223, 3778
Zero-point energy: 934.3 kJ/mol
Entropy at 298.15 K (vibrations below 60 cm^-1 counted as 60): 622.1 J/(mol K)
Rotational constants (GHz): 0.357, 0.206, 0.181

**CS(=O)(=O)c1ncccc1COc1cnncn1, C10H10N4O3S**

Vibrational wavenumbers, cm⁻¹: 21, 32, 39, 52, 105, 136, 167, 175, 213, 232, 262, 290, 306, 312, 353, 381, 384, 443, 496, 535, 538, 547, 562, 603, 645, 675, 715, 760, 788, 799, 809, 835, 870, 919, 964, 975, 978, 984, 988, 1005, 1040, 1053, 1060, 1082, 1112, 1153, 1186, 1202, 1223, 1265, 1279, 1302, 1318, 1332, 1355, 1361, 1376, 1408, 1449, 1457, 1458, 1466, 1484, 1490, 1590, 1610, 1616, 1632, 3070, 3090, 3153, 3175, 3190, 3200, 3201, 3204, 3209, 3217
Zero-point energy: 538.1 kJ/mol
Entropy at 298.15 K (vibrations below 60 cm^-1 counted as 60): 526.6 J/(mol K)
Rotational constants (GHz): 0.740, 0.241, 0.215

**CS(=O)(=O)c1nccnc1C(=O)C(=O)O, C7H6N2O5S**

Vibrational wavenumbers, cm⁻¹: 65, 74, 81, 92, 125, 149, 191, 201, 224, 286, 297, 308, 344, 370, 426, 456, 479, 512, 542, 559, 618, 645, 676, 724, 771, 802, 830, 833, 887, 981, 991, 1001, 1014, 1077, 1126, 1175, 1194, 1232, 1250, 1308, 1353, 1379, 1405, 1426, 1456, 1469, 1476, 1576, 1597, 1780, 1835, 3058, 3167, 3178, 3190, 3206, 3677
Zero-point energy: 365.7 kJ/mol
Entropy at 298.15 K (vibrations below 60 cm^-1 counted as 60): 484.3 J/(mol K)
Rotational constants (GHz): 0.715, 0.601, 0.410